Computed geometry (isolated molecules, Å, at the energy minimum)

21
C9H9F2N
H -1.40 1.03 1.15
F -0.59 -2.21 -1.97
C 0.44 0.23 0.43
C -1.37 -1.87 -0.87
F 1.05 3.92 -1.26
H 2.71 1.95 -1.45
C -0.51 1.24 0.58
H -1.00 -2.01 2.39
C -0.61 -2.16 0.38
H -1.03 3.29 0.12
H -1.63 -0.82 -0.94
C 0.24 -1.12 1.02
C 1.60 0.49 -0.30
H 1.09 -1.51 1.57
C 1.81 1.73 -0.88
C -0.31 2.49 0.01
C 0.85 2.71 -0.71
H -0.30 -3.19 0.51
N -1.09 -1.43 1.56
H 2.33 -0.29 -0.43
H -2.29 -2.47 -0.92
SMILES: FC[C@@H]1N[C@@H]1c1ccc(F)cc1